# Calculated electron affinities of radicals (gas phase, 298.15 K, machine-learned potential, ±0.5 kcal/mol)

radical: anion; electron affinity (kcal/mol)
- CN(C)C[C](O)C#N: CN(C)C[C-](O)C#N; 25.8
- CS[CH]C(=O)N(C)CS(C)=O: CS[CH-]C(=O)N(C)CS(C)=O; 46.8
- CSCC(=O)N(C)[CH]S(C)=O: CSCC(=O)N(C)[CH-]S(C)=O; 49.4
- [CH2]S(=O)CN(C)C(=O)CSC: [CH2-]S(=O)CN(C)C(=O)CSC; 49.6
- CN(C)CC([O])C#N: CN(C)CC([O-])C#N; 62.3
- FC1CN=N[N]1: FC1CN=N[N-]1; 64.1
- [O]C(=O)c1cccc(CC(F)F)c1: O=C([O-])c1cccc(CC(F)F)c1; 87.5